Computed vibrations of CC(=O)O[N@@]1C[C@H]1c1ccccc1, C10H11NO2 (isolated molecules, harmonic)

Frequencies (harmonic, cm-1): 26, 52, 77, 94, 120, 146, 235, 262, 354, 400, 412, 435, 473, 524, 594, 609, 626, 670, 708, 740, 771, 798, 859, 867, 904, 936, 986, 990, 1008, 1008, 1019, 1029, 1051, 1066, 1092, 1112, 1130, 1171, 1174, 1203, 1208, 1248, 1270, 1326, 1356, 1403, 1412, 1481, 1483, 1488, 1497, 1539, 1631, 1655, 1822, 3061, 3142, 3149, 3167, 3178, 3181, 3188, 3195, 3202, 3210, 3246
Zero-point energy: 120.8 kcal/mol
Entropy at 298.15 K (vibrations below 60 cm^-1 counted as 60): 451.0 J/(mol K)
Rotational constants (GHz): 1.167, 0.718, 0.576